Conformers of CCOc1cc(C=O)ns1, computed (gas phase, atoms numbered as in the SMILES, hydrogens last, from a machine-learned potential, ±0.004 eV)

conformer: shape | ΔE (eV)
1: C1-C2-O3-C4 180°; C2-O3-C4-C5 0°; C5-C6-C7-O8 0° | 0.000
2: C1-C2-O3-C4 -180°; C2-O3-C4-C5 -180°; C5-C6-C7-O8 0° | 0.030
3: C1-C2-O3-C4 -79°; C2-O3-C4-C5 -2°; C5-C6-C7-O8 0° | 0.038
4: C1-C2-O3-C4 -81°; C2-O3-C4-C5 174°; C5-C6-C7-O8 0° | 0.071
5: C1-C2-O3-C4 -180°; C2-O3-C4-C5 0°; C5-C6-C7-O8 180° | 0.212

17
CCOc1cc(C=O)ns1 conformer 1, 0.000 eV
C 0.8957 -0.2631 -3.1248
C 0.7752 -0.1196 -1.6312
O -0.6226 -0.1397 -1.3076
C -0.8998 -0.0285 -0.0072
C -0.0842 0.0983 1.0868
C -0.8866 0.1792 2.2523
C -0.3632 0.3204 3.6268
O 0.8181 0.3814 3.8801
N -2.1985 0.1233 2.1021
S -2.5470 -0.0347 0.5028
H 0.3911 0.5573 -3.6296
H 1.9463 -0.2533 -3.4093
H 0.4551 -1.2011 -3.4545
H 1.2660 -0.9414 -1.1060
H 1.2003 0.8226 -1.2798
H 0.9916 0.1333 1.0918
H -1.1377 0.3656 4.4074

17
CCOc1cc(C=O)ns1 conformer 2, 0.030 eV
C 1.5297 -0.8886 -2.8666
C 0.4205 -0.9186 -1.8491
O 0.7785 -0.0217 -0.7912
C -0.0970 0.0755 0.2110
C 0.0417 0.8712 1.3173
C -1.0817 0.7073 2.1547
C -1.2900 1.4023 3.4433
O -0.4988 2.1907 3.9058
N -2.0292 -0.1335 1.7627
S -1.5945 -0.7866 0.3215
H 2.4664 -1.2089 -2.4166
H 1.2909 -1.5585 -3.6905
H 1.6568 0.1171 -3.2602
H -0.5281 -0.5905 -2.2816
H 0.2882 -1.9197 -1.4309
H 0.8775 1.5196 1.5181
H -2.2309 1.1429 3.9521

17
CCOc1cc(C=O)ns1 conformer 3, 0.038 eV
C -0.7938 -1.7675 1.6387
C -1.4677 -0.4198 1.5235
O -1.8419 -0.1260 0.1678
C -0.8625 0.3037 -0.6290
C 0.4618 0.5701 -0.3961
C 1.0588 1.0286 -1.5961
C 2.4777 1.4168 -1.7310
O 3.2636 1.3711 -0.8127
N 0.2954 1.1151 -2.6718
S -1.2282 0.6353 -2.2817
H -0.5543 -1.9652 2.6828
H -1.4564 -2.5523 1.2809
H 0.1294 -1.8027 1.0643
H -2.4068 -0.4036 2.0690
H -0.8371 0.3877 1.8979
H 0.9959 0.4553 0.5316
H 2.7662 1.7534 -2.7383

17
CCOc1cc(C=O)ns1 conformer 4, 0.071 eV
C 0.7527 2.0398 1.8693
C -0.5495 1.9849 1.1030
O -0.9969 0.6360 0.9089
C -0.4373 -0.0496 -0.0901
C -0.6525 -1.3765 -0.3542
C 0.0707 -1.7512 -1.5069
C 0.0814 -3.1062 -2.0995
O -0.5409 -4.0343 -1.6387
N 0.8005 -0.8231 -2.1085
S 0.6389 0.5911 -1.2891
H 1.0405 3.0793 2.0216
H 0.6375 1.5651 2.8412
H 1.5547 1.5411 1.3288
H -1.3522 2.4605 1.6593
H -0.4733 2.4789 0.1308
H -1.2808 -2.0321 0.2244
H 0.7064 -3.2034 -3.0004